Electron affinities of radicals, computed (gas phase, 298.15 K, machine-learned potential, ±2 kJ/mol)

radical: anion | electron affinity (kJ/mol)
- CCCC=CC(=O)CC[NH]: CCCC=CC(=O)CC[NH-] | 115
- CCCC=CC(=O)[CH]CN: CCCC=CC(=O)[CH-]CN | 197
- C=C[C](OC(=O)C[SiH3])S(C)(=O)=O: C=C[C-](OC(=O)C[SiH3])S(C)(=O)=O | 203
- CC#CCC([SiH3])C[O]: CC#CCC([SiH3])C[O-] | 214
- CCCOC(=O)[C](O)C(=O)O: CCCOC(=O)[C-](O)C(=O)O | 226
- [CH2]S(=O)(=O)C(C=C)OC(=O)C[SiH3]: C=CC(OC(=O)C[SiH3])S([CH2-])(=O)=O | 260
- C=CC(OC(=O)[CH][SiH3])S(C)(=O)=O: C=CC(OC(=O)[CH-][SiH3])S(C)(=O)=O | 297
- [C]#CCC1C=CCOO1: [C-]#CCC1C=CCOO1 | 309
- [C]#Cc1ccc(C=O)c(SC)c1: [C-]#Cc1ccc(C=O)c(SC)c1 | 353